Conformers, computed (isolated molecules, atoms numbered as in the SMILES, hydrogens last, ±0.4 kJ/mol)

**C[Si](C)(C)[C@H]1CCC[C@@H]2SCC[C@@H]12**

| conformer | shape | ΔE (kJ/mol) |
| --- | --- | --- |
| 1 | C1-Si2-C5-C6 35°; Si2 on C5 axial; S10 on C9 equatorial; C12 on C13 equatorial | 0.0 |
| 2 | C1-Si2-C5-C6 49° | 18.5 |

**CN[C@H](Br)[C@@H](C)c1c(Cc2cncs2)ccc(O)c1O**

| conformer | shape | ΔE (kJ/mol) |
| --- | --- | --- |
| 1 | C1-N2-C3-Br4 -55°; N2-C3-C5-C6 -153°; C3-C5-C7-C8 139°; C7-C8-C9-C10 -67°; C8-C9-C10-C11 -21°; hydrogen bond O20-H···N2 1.92 Å | 0.0 |
| 2 | C1-N2-C3-Br4 -55°; N2-C3-C5-C6 -142°; C3-C5-C7-C8 132°; C7-C8-C9-C10 75°; C8-C9-C10-C11 31°; hydrogen bond O20-H···N2 1.91 Å | 8.5 |
| 3 | C1-N2-C3-Br4 -133°; N2-C3-C5-C6 -58°; C3-C5-C7-C8 124°; C7-C8-C9-C10 -76°; C8-C9-C10-C11 128°; hydrogen bond O20-H···N2 1.68 Å | 17.5 |
| 4 | C1-N2-C3-Br4 -59°; N2-C3-C5-C6 -172°; C3-C5-C7-C8 -42°; C7-C8-C9-C10 -73°; C8-C9-C10-C11 138° | 21.9 |
| 5 | C1-N2-C3-Br4 68°; N2-C3-C5-C6 -171°; C3-C5-C7-C8 -42°; C7-C8-C9-C10 -76°; C8-C9-C10-C11 -28° | 25.6 |